Bond strengths of CSc1nnco1, calculated (isolated molecules, 298.15 K, ±1.8 kJ/mol)

| bond | radicals formed | bond dissociation enthalpy (kJ/mol) |
| --- | --- | --- |
| C-H | CSc1nn[c]o1 + hydrogen atom ([H]) | 506.0 |
| C-H | [CH2]Sc1nnco1 + hydrogen atom ([H]) | 405.0 |
| C-S | C[S] + [c]1nnco1 | 402.8 |
| C-S | methyl radical ([CH3]) + [S]c1nnco1 | 300.8 |